## Electron affinities of radicals (computed, isolated molecules, 298.15 K, ±2 kJ/mol)

{"radical": "[CH2]S(=O)(=O)C(O)C(=O)OCO", "anion": "[CH2-]S(=O)(=O)C(O)C(=O)OCO", "electron_affinity_kj_per_mol": 276.9}
{"radical": "CS(=O)(=O)[C](O)C(=O)OCO", "anion": "CS(=O)(=O)[C-](O)C(=O)OCO", "electron_affinity_kj_per_mol": 261.1}
{"radical": "C[Si](C)(C)C(=N[O])c1cnncn1", "anion": "C[Si](C)(C)C(=N[O-])c1cnncn1", "electron_affinity_kj_per_mol": 260.2}
{"radical": "[O]CCCC#Cc1ccc([N+](=O)[O-])cc1", "anion": "O=[N+]([O-])c1ccc(C#CCCC[O-])cc1", "electron_affinity_kj_per_mol": 227.7}